Reaction enthalpies from bond strengths (computed, isolated molecules, 298.15 K, bond dissociation enthalpies in kJ/mol, machine-learned potential, ±2 kJ/mol):

CC(C)c1nnn(P(C)C)n1 + F -> CP(C)n1nnc(F)n1 + CCC: ΔH 77.6 kJ/mol
  broken: C-C in CC(C)c1nnn(P(C)C)n1 468.4, F-H in F 570.3
  formed: C-F in CP(C)n1nnc(F)n1 549.3, C-H in CCC 411.8